**Geometry of CC/C=C/C=C\C=O, C7H10O (computed, gas phase, Å, at the energy minimum)**

Rotational constants (GHz): 4.870, 0.785, 0.682

18
C7H10O
H -0.958 -1.741 2.342
C -0.006 2.445 -1.340
H 1.874 1.312 -1.413
O 2.004 3.047 -2.410
H 0.843 -2.383 -0.055
H 1.378 -1.579 1.421
C -1.110 -0.467 0.666
H 0.810 -3.244 1.481
C -0.772 -1.795 1.266
C 1.386 2.243 -1.742
H -0.454 3.368 -1.683
H -1.487 -2.531 0.888
H -2.120 -0.107 0.840
H -1.751 1.847 -0.367
H 0.726 -0.024 -0.249
C -0.286 0.305 -0.058
C 0.647 -2.276 1.012
C -0.725 1.579 -0.597